Computed bond lengths and angles (isolated molecules, atoms numbered as in the SMILES, hydrogens last)

c1nc(C[C@H]2CCCC[C@H]3SCC[C@H]3S2)ns1:

bond,length (Å)
C1:N2,1.307
N2:C3,1.373
C3-C4,1.493
C4-C5,1.527
C5-C6,1.523
C6-C7,1.526
C7-C8,1.535
C8-C9,1.541
C9-C10,1.534
C10-S11,1.840
S11-C12,1.823
C12-C13,1.520
C13-C14,1.523
C14-S15,1.809
C3:N16,1.315
N16:S17,1.646
S17:C1,1.702
S15-C5,1.822
C14-C10,1.537
C1-H18,1.079
C4-H19,1.089
C4-H20,1.094
C5-H21,1.089
C6-H22,1.095
C6-H23,1.094
C7-H24,1.090
C7-H25,1.092
C8-H26,1.091
C8-H27,1.095
C9-H28,1.093
C9-H29,1.090
C10-H30,1.091
C12-H31,1.087
C12-H32,1.089
C13-H33,1.090
C13-H34,1.091
C14-H35,1.092

angle,value (degrees)
N2-C1-S17,112.3
C1-N2-C3,108.3
N2-C3-C4,119.7
N2-C3-N16,118.8
C4-C3-N16,121.4
C3-C4-C5,112.1
C4-C5-C6,111.3
C4-C5-S15,111.0
C6-C5-S15,111.1
C5-C6-C7,114.8
C6-C7-C8,115.8
C7-C8-C9,117.4
C8-C9-C10,117.4
C9-C10-S11,110.9

c1nc(C[C@H]2CCCC[C@H]3SCC[C@@H]3S2)ns1:

bond,length (Å)
C1:N2,1.306
N2:C3,1.371
C3-C4,1.491
C4-C5,1.533
C5-C6,1.524
C6-C7,1.526
C7-C8,1.534
C8-C9,1.538
C9-C10,1.526
C10-S11,1.830
S11-C12,1.828
C12-C13,1.525
C13-C14,1.524
C14-S15,1.814
C3:N16,1.315
N16:S17,1.646
S17:C1,1.703
S15-C5,1.821
C14-C10,1.527
C1-H18,1.079
C4-H19,1.090
C4-H20,1.093
C5-H21,1.092
C6-H22,1.092
C6-H23,1.094
C7-H24,1.093
C7-H25,1.093
C8-H26,1.091
C8-H27,1.088
C9-H28,1.093
C9-H29,1.091
C10-H30,1.093
C12-H31,1.088
C12-H32,1.087
C13-H33,1.092
C13-H34,1.089
C14-H35,1.092

angle,value (degrees)
N2-C1-S17,112.4
C1-N2-C3,108.3
N2-C3-C4,119.7
N2-C3-N16,119.0
C4-C3-N16,121.3
C3-C4-C5,112.6
C4-C5-C6,109.4
C4-C5-S15,110.9
C6-C5-S15,115.5
C5-C6-C7,118.1
C6-C7-C8,118.1
C7-C8-C9,115.4
C8-C9-C10,114.0
C9-C10-S11,109.9

c1nc(C[C@H]2CCCC[C@@H]3SCC[C@@H]3S2)ns1:

bond,length (Å)
C1:N2,1.306
N2:C3,1.371
C3-C4,1.490
C4-C5,1.531
C5-C6,1.530
C6-C7,1.534
C7-C8,1.529
C8-C9,1.531
C9-C10,1.536
C10-S11,1.839
S11-C12,1.820
C12-C13,1.519
C13-C14,1.527
C14-S15,1.805
C3:N16,1.316
N16:S17,1.647
S17:C1,1.703
S15-C5,1.812
C14-C10,1.541
C1-H18,1.079
C4-H19,1.093
C4-H20,1.089
C5-H21,1.093
C6-H22,1.093
C6-H23,1.092
C7-H24,1.092
C7-H25,1.091
C8-H26,1.092
C8-H27,1.095
C9-H28,1.090
C9-H29,1.092
C10-H30,1.089
C12-H31,1.088
C12-H32,1.087
C13-H33,1.090
C13-H34,1.092
C14-H35,1.092

angle,value (degrees)
N2-C1-S17,112.4
C1-N2-C3,108.2
N2-C3-C4,119.8
N2-C3-N16,119.1
C4-C3-N16,121.1
C3-C4-C5,112.4
C4-C5-C6,110.1
C4-C5-S15,112.6
C6-C5-S15,115.6
C5-C6-C7,115.7
C6-C7-C8,115.0
C7-C8-C9,118.8
C8-C9-C10,115.5
C9-C10-S11,111.7

O=C(O)c1nc2cc(CCO)c(C(=O)Nc3nnns3)cc2[nH]1:

bond,length (Å)
O1=C2,1.201
C2-O3,1.332
C2-C4,1.482
C4:N5,1.310
N5:C6,1.383
C6:C7,1.393
C7:C8,1.388
C8-C9,1.513
C9-C10,1.519
C10-O11,1.427
C8:C12,1.421
C12-C13,1.496
C13=O14,1.220
C13-N15,1.368
N15-C16,1.369
C16:N17,1.312
N17:N18,1.357
N18:N19,1.276
N19:S20,1.684
C12:C21,1.391
C21:C22,1.386
C22:N23,1.375
N23:C4,1.356
C22:C6,1.407
S20:C16,1.703
O3-H24,0.971
C7-H25,1.082
C9-H26,1.088
C9-H27,1.091
C10-H28,1.091
C10-H29,1.092
O11-H30,0.958
N15-H31,1.021
C21-H32,1.080
N23-H33,1.005

angle,value (degrees)
O1-C2-O3,124.0
O1-C2-C4,122.3
O3-C2-C4,113.6
C2-C4-N5,124.0
C2-C4-N23,121.7
N5-C4-N23,114.3
C4-N5-C6,104.1
N5-C6-C7,129.9
N5-C6-C22,110.1
C7-C6-C22,120.0
C6-C7-C8,119.5
C7-C8-C9,117.1
C7-C8-C12,119.3
C9-C8-C12,123.5

NS(=O)(=O)[C@@H]1CC[C@H](Cc2cccc(/C=N/c3cc[nH]c3)c2)CC1:

bond,length (Å)
N1-S2,1.650
S2=O3,1.430
S2=O4,1.431
S2-C5,1.779
C5-C6,1.525
C6-C7,1.527
C7-C8,1.530
C8-C9,1.538
C9-C10,1.504
C10:C11,1.392
C11:C12,1.395
C12:C13,1.384
C13:C14,1.399
C14-C15,1.465
C15=N16,1.278
N16-C17,1.395
C17:C18,1.432
C18:C19,1.370
C19:N20,1.371
N20:C21,1.365
C14:C22,1.394
C8-C23,1.530
C23-C24,1.528
C24-C5,1.528
C22:C10,1.396
C21:C17,1.378
N1-H25,1.010
N1-H26,1.010
C5-H27,1.093
C6-H28,1.091
C6-H29,1.090
C7-H30,1.094
C7-H31,1.091
C8-H32,1.094
C9-H33,1.091
C9-H34,1.093
C11-H35,1.083
C12-H36,1.081
C13-H37,1.080
C15-H38,1.094
C18-H39,1.076
C19-H40,1.075
N20-H41,1.001
C21-H42,1.075
C22-H43,1.085
C23-H44,1.092
C23-H45,1.094
C24-H46,1.089
C24-H47,1.092

angle,value (degrees)
N1-S2-O3,107.2
N1-S2-O4,107.7
N1-S2-C5,103.1
O3-S2-O4,121.2
O3-S2-C5,108.0
O4-S2-C5,108.1
S2-C5-C6,111.5
S2-C5-C24,108.5
C6-C5-C24,111.8
C5-C6-C7,110.2
C6-C7-C8,112.4
C7-C8-C9,112.8
C7-C8-C23,109.7
C9-C8-C23,111.4

NS(=O)(=O)[C@@H]1CC[C@@H](Cc2cccc(/C=N/c3cc[nH]c3)c2)CC1:

bond,length (Å)
N1-S2,1.650
S2=O3,1.430
S2=O4,1.430
S2-C5,1.778
C5-C6,1.524
C6-C7,1.526
C7-C8,1.526
C8-C9,1.532
C9-C10,1.504
C10:C11,1.400
C11:C12,1.388
C12:C13,1.391
C13:C14,1.394
C14-C15,1.465
C15=N16,1.278
N16-C17,1.395
C17:C18,1.432
C18:C19,1.370
C19:N20,1.370
N20:C21,1.365
C14:C22,1.399
C8-C23,1.526
C23-C24,1.526
C24-C5,1.524
C22:C10,1.388
C21:C17,1.378
N1-H25,1.010
N1-H26,1.010
C5-H27,1.095
C6-H28,1.089
C6-H29,1.093
C7-H30,1.096
C7-H31,1.090
C8-H32,1.097
C9-H33,1.093
C9-H34,1.093
C11-H35,1.083
C12-H36,1.081
C13-H37,1.083
C15-H38,1.094
C18-H39,1.076
C19-H40,1.075
N20-H41,1.001
C21-H42,1.075
C22-H43,1.082
C23-H44,1.092
C23-H45,1.095
C24-H46,1.089
C24-H47,1.093

angle,value (degrees)
N1-S2-O3,107.4
N1-S2-O4,107.4
N1-S2-C5,103.6
O3-S2-O4,121.3
O3-S2-C5,107.9
O4-S2-C5,107.9
S2-C5-C6,111.8
S2-C5-C24,111.7
C6-C5-C24,111.7
C5-C6-C7,110.0
C6-C7-C8,111.9
C7-C8-C9,111.9
C7-C8-C23,110.1
C9-C8-C23,110.3